## Conformers of CC(=O)OCC(O)(O)c1ccc(C)cc1, calculated (gas phase, atoms numbered as in the SMILES, hydrogens last, ±0.004 eV)

conformer	shape	ΔE (eV)
1	C1-C2-O4-C5 180°; C2-O4-C5-C6 89°; O4-C5-C6-O7 -56°; C5-C6-O7-H21 -36°; C5-C6-O8-H22 -177°; hydrogen bond O7-H···O3 2.12 Å	0.000
2	C1-C2-O4-C5 177°; C2-O4-C5-C6 89°; O4-C5-C6-O7 -56°; C5-C6-O7-H21 -35°; C5-C6-O8-H22 -177°; hydrogen bond O7-H···O3 2.11 Å	0.001
3	C1-C2-O4-C5 178°; C2-O4-C5-C6 89°; O4-C5-C6-O7 -175°; C5-C6-O7-H21 -179°; C5-C6-O8-H22 -36°; hydrogen bond O8-H···O3 2.11 Å	0.002
4	C1-C2-O4-C5 177°; C2-O4-C5-C6 71°; O4-C5-C6-O7 35°; C5-C6-O7-H21 -177°; C5-C6-O8-H22 39°; hydrogen bond O8-H···O3 1.81 Å	0.013
5	C1-C2-O4-C5 -173°; C2-O4-C5-C6 110°; O4-C5-C6-O7 55°; C5-C6-O7-H21 -50°; C5-C6-O8-H22 179°	0.042